Conformers, computed (isolated molecules, atoms numbered as in the SMILES, hydrogens last, ±0.4 kJ/mol)

C=C[C@@H](CCO)O/C=C/CF:

| conformer | shape | energy above the lowest (kJ/mol) |
| --- | --- | --- |
| 1 | C1-C2-C3-C4 107°; C2-C3-C4-C5 177°; C3-C4-C5-O6 -78°; C4-C5-O6-H20 51°; C2-C3-O7-C8 76° | 0.00 |
| 2 | C1-C2-C3-C4 109°; C2-C3-C4-C5 -76°; C3-C4-C5-O6 -64°; C4-C5-O6-H20 179°; C2-C3-O7-C8 158° | 2.83 |
| 3 | C1-C2-C3-C4 113°; C2-C3-C4-C5 -177°; C3-C4-C5-O6 66°; C4-C5-O6-H20 -167°; C2-C3-O7-C8 136° | 3.61 |
| 4 | C1-C2-C3-C4 116°; C2-C3-C4-C5 61°; C3-C4-C5-O6 72°; C4-C5-O6-H20 -44°; C2-C3-O7-C8 68° | 5.53 |
| 5 | C1-C2-C3-C4 109°; C2-C3-C4-C5 -176°; C3-C4-C5-O6 177°; C4-C5-O6-H20 69°; C2-C3-O7-C8 76° | 6.41 |

C=C[C@@H](CCO)O/C=C\CF:

| conformer | shape | energy above the lowest (kJ/mol) |
| --- | --- | --- |
| 1 | C1-C2-C3-C4 118°; C2-C3-C4-C5 178°; C3-C4-C5-O6 -76°; C4-C5-O6-H20 50°; C2-C3-O7-C8 68° | 0.00 |
| 2 | C1-C2-C3-C4 118°; C2-C3-C4-C5 -178°; C3-C4-C5-O6 63°; C4-C5-O6-H20 -168°; C2-C3-O7-C8 74° | 0.65 |
| 3 | C1-C2-C3-C4 118°; C2-C3-C4-C5 -174°; C3-C4-C5-O6 63°; C4-C5-O6-H20 71°; C2-C3-O7-C8 71° | 3.50 |
| 4 | C1-C2-C3-C4 116°; C2-C3-C4-C5 64°; C3-C4-C5-O6 73°; C4-C5-O6-H20 -45°; C2-C3-O7-C8 69° | 4.71 |
| 5 | C1-C2-C3-C4 8°; C2-C3-C4-C5 178°; C3-C4-C5-O6 59°; C4-C5-O6-H20 179°; C2-C3-O7-C8 133° | 7.45 |